# Isomers of C10H8ClF3N2O4, computed (isolated molecules, 298.15 K, from a machine-learned potential, ±0.04 eV)

isomer	ΔH relative to the lowest isomer listed (eV)
CC(=O)c1c([C@H](N)Cl)cc(OC(F)(F)F)cc1[N+](=O)[O-]	3.260
COC(=O)c1nc(NC(C)=O)c(Cl)c(O)c1C(F)(F)F	0.000